Relaxed molecules, calculated positions (Å). Atoms in no particular order

28
C11H14O3
H 1.52 2.35 -2.05
C -1.24 -1.47 0.62
H -3.37 -1.43 0.44
C -0.22 0.54 1.43
C -1.47 1.13 1.53
C 1.27 -1.41 0.83
C -3.98 1.08 1.28
C -2.62 0.44 1.18
C 2.35 0.40 -2.10
C 1.81 -1.30 -0.57
H -4.64 0.50 1.93
H -1.15 -2.49 0.27
O 2.57 -0.45 -2.93
H -1.55 2.15 1.90
H 2.70 2.07 -3.35
C 2.46 1.87 -2.32
H -3.91 2.09 1.67
H 1.22 -2.47 1.07
H 2.00 -0.95 1.50
H -4.46 1.13 0.30
C -0.08 -0.77 0.98
H 3.27 -1.98 -1.58
O 3.01 -1.98 -0.65
C -2.49 -0.87 0.72
H 1.10 -1.67 -1.31
H 0.67 1.10 1.71
H 3.23 2.28 -1.67
O 2.00 0.11 -0.84

Bonds of each atom but hydrogen, with their lengths:
C2: H12 1.08, C21 1.40, C24 1.39
C4: C5 1.39, C21 1.39, H26 1.09
C5: C4 1.39, C8 1.39, H14 1.09
C6: C10 1.50, H18 1.09, H19 1.09, C21 1.50
C7: C8 1.51, H11 1.09, H17 1.08, H20 1.09
C8: C5 1.39, C7 1.51, C24 1.39
C9: O13 1.21, C16 1.49, O28 1.34
C10: C6 1.50, O23 1.38, H25 1.09, O28 1.45
O13: C9 1.21
C16: H1 1.09, C9 1.49, H15 1.08, H27 1.09
C21: C2 1.40, C4 1.39, C6 1.50
O23: C10 1.38, H22 0.97
C24: C2 1.39, H3 1.08, C8 1.39
O28: C9 1.34, C10 1.45

Double bond: C9=O13
Aromatic bonds: C2:C21, C2:C24, C4:C5, C4:C21, C5:C8, C8:C24

SMILES: CC(=O)O[C@@H](O)Cc1ccc(C)cc1

Atoms in the order of the SMILES: C16, C9, O13, O28, C10, O23, C6, C21, C2, C24, C8, C7, C5, C4

15
C4H8ClFO
H 1.62 -0.82 0.28
H -2.50 0.56 -0.90
C -0.73 -0.65 -0.74
H -0.03 -1.16 -1.40
H 2.27 0.46 2.37
F 2.46 1.55 0.69
H 0.45 -0.89 1.62
H -1.20 -1.40 -0.10
C 0.91 -0.23 0.87
H -1.33 0.81 -2.21
C -1.78 0.08 -1.55
Cl -2.66 -1.10 -2.55
H 0.93 1.59 2.00
C 1.64 0.87 1.58
O -0.07 0.33 0.04

Bonds of each atom but hydrogen, with their lengths:
C3: H4 1.09, H8 1.09, C11 1.51, O15 1.42
F6: C14 1.39
C9: H1 1.10, H7 1.10, C14 1.50, O15 1.40
C11: H2 1.08, C3 1.51, H10 1.08, Cl12 1.78
Cl12: C11 1.78
C14: H5 1.09, F6 1.39, C9 1.50, H13 1.09
O15: C3 1.42, C9 1.40

SMILES: FCCOCCCl

Atoms in the order of the SMILES: F6, C14, C9, O15, C3, C11, Cl12

9
C3H4OS
H -2.12 2.58 -0.02
S 1.04 0.18 0.52
C 0.27 -1.36 -0.02
H -0.02 -1.26 -1.06
H -0.58 -1.58 0.62
C -0.38 1.14 0.24
H 1.03 -2.13 0.09
O 2.06 0.52 -0.48
C -1.30 1.91 0.11

Bonds of each atom but hydrogen, with their lengths:
S2: C3 1.80, C6 1.74, O8 1.47
C3: S2 1.80, H4 1.08, H5 1.09, H7 1.09
C6: S2 1.74, C9 1.21
O8: S2 1.47
C9: H1 1.07, C6 1.21

Double bond: S2=O8
Triple bond: C6#C9

SMILES: C#C[S@@](C)=O

Atoms in the order of the SMILES: C9, C6, S2, C3, O8

20
C7H11NO
C 0.98 0.25 0.78
H -3.04 -0.30 0.41
H -1.48 2.74 1.82
C -1.98 1.86 1.43
O 0.62 -0.70 -2.01
H 0.38 2.26 0.50
H -3.00 1.69 1.74
C 1.45 -1.17 -1.24
H 3.11 -2.40 -1.06
C 1.58 -0.80 0.19
C -2.03 -0.19 0.02
C -1.36 1.03 0.59
H 0.14 1.21 -0.92
H -1.46 -1.09 0.26
H 1.16 0.38 1.84
H 2.36 -2.35 -2.62
C 0.07 1.26 0.16
H -2.06 -0.13 -1.06
N 2.34 -2.12 -1.64
H 2.21 -1.43 0.80

Bonds of each atom but hydrogen, with their lengths:
C1: C10 1.35, H15 1.08, C17 1.49
C4: H3 1.08, H7 1.08, C12 1.33
O5: C8 1.23
C8: O5 1.23, C10 1.48, N19 1.36
C10: C1 1.35, C8 1.48, H20 1.08
C11: H2 1.09, C12 1.50, H14 1.09, H18 1.08
C12: C4 1.33, C11 1.50, C17 1.51
C17: C1 1.49, H6 1.10, C12 1.51, H13 1.08
N19: C8 1.36, H9 1.00, H16 1.01

Double bonds: C1=C10, C4=C12, O5=C8

SMILES: C=C(C)C/C=C\C(N)=O

Atoms in the order of the SMILES: C4, C12, C11, C17, C1, C10, C8, N19, O5

15
C6H6BrNO
O -0.72 -1.32 -0.71
C 1.02 -0.49 0.73
C -1.79 -0.86 -1.41
H 2.40 0.33 2.11
C -0.15 -0.24 -0.10
C 1.65 0.68 1.41
H 0.92 1.32 1.90
H -0.62 1.89 -0.08
H -2.35 -1.60 -1.96
H -2.68 1.10 -1.71
H 1.00 -2.36 0.44
C -0.85 0.89 -0.41
N 1.52 -1.65 0.94
Br 2.57 1.82 0.12
C -1.92 0.48 -1.26

Bonds of each atom but hydrogen, with their lengths:
O1: C3 1.36, C5 1.37
C2: C5 1.46, C6 1.49, N13 1.28
C3: O1 1.36, H9 1.08, C15 1.35
C5: O1 1.37, C2 1.46, C12 1.36
C6: C2 1.49, H4 1.08, H7 1.09, Br14 1.95
C12: C5 1.36, H8 1.08, C15 1.43
N13: C2 1.28, H11 1.01
Br14: C6 1.95
C15: C3 1.35, H10 1.08, C12 1.43

Double bond: C2=N13
Aromatic bonds: O1:C3, O1:C5, C3:C15, C5:C12, C12:C15

SMILES: N=C(CBr)c1ccco1

Atoms in the order of the SMILES: N13, C2, C6, Br14, C5, C12, C15, C3, O1

19
C5H6F3NO3S
H -2.35 0.73 -0.15
O -0.05 1.23 -1.47
O 0.56 -0.78 -0.43
O 0.08 2.25 0.97
F 2.49 0.16 -1.01
C 1.70 -0.89 -1.16
H -0.47 -0.74 2.81
F 2.35 -1.95 -0.71
H 0.18 1.81 -0.71
F 1.47 -1.05 -2.46
C 0.17 0.07 2.47
H 0.57 0.62 3.32
C -1.47 0.22 0.23
H 0.96 -0.29 1.83
H -1.76 -0.75 0.63
C -1.21 -0.69 -2.02
C -0.50 0.05 -0.95
S -0.85 1.26 1.59
N -1.85 -1.27 -2.78

Bonds of each atom but hydrogen, with their lengths:
O2: H9 0.98, C17 1.37
O3: C6 1.36, C17 1.44
O4: S18 1.49
F5: C6 1.32
C6: O3 1.36, F5 1.32, F8 1.32, F10 1.33
F8: C6 1.32
F10: C6 1.33
C11: H7 1.09, H12 1.09, H14 1.08, S18 1.80
C13: H1 1.09, H15 1.09, C17 1.54, S18 1.82
C16: C17 1.48, N19 1.15
C17: O2 1.37, O3 1.44, C13 1.54, C16 1.48
S18: O4 1.49, C11 1.80, C13 1.82
N19: C16 1.15

Double bond: O4=S18
Triple bond: C16#N19

SMILES: C[S@@](=O)C[C@](O)(C#N)OC(F)(F)F

Atoms in the order of the SMILES: C11, S18, O4, C13, C17, O2, C16, N19, O3, C6, F5, F10, F8